**Calculated tautomers (gas phase, 298.15 K, ±0.016 eV)**

| tautomer A | tautomer B | ΔH (A to B) (eV) | ΔG (A to B) (eV) | B at equilibrium (%) |
| --- | --- | --- | --- | --- |
| N=CC(O)NCF | NCC(=O)NCF | -0.953 | -0.966 | >99 |
| NCC(O)=NCF | NCC(=O)NCF | -0.594 | -0.604 | >99 |
| NC=C(O)NCF | NCC(=O)NCF | -0.866 | -0.889 | >99 |
| O=[N+]([O-])C1=NNNC1 | O=[N+]([O-])C1CN=NN1 | -0.854 | -0.838 | >99 |
| O=[N+]([O-])C1CNN=N1 | O=[N+]([O-])C1CN=NN1 | -0.235 | -0.215 | >99 |
| [O-][N+](O)=C1CN=NN1 | O=[N+]([O-])C1CN=NN1 | -0.606 | -0.576 | >99 |
| [O-][N+](O)=C1CNN=N1 | O=[N+]([O-])C1CN=NN1 | -0.625 | -0.622 | >99 |
| CC(=O)CCC(=O)O | CC(O)=CCC(=O)O | 0.420 | 0.459 | <1 |
| C=C(O)CC=C(O)O | CC(O)=CCC(=O)O | -1.154 | -1.155 | >99 |
| CC(O)=CC=C(O)O | CC(O)=CCC(=O)O | -0.935 | -0.915 | >99 |
| CC(=O)CC=C(O)O | CC(O)=CCC(=O)O | -0.549 | -0.541 | >99 |
| OCCC1CCC=C1O | O=C1CCCC1CCO | -0.480 | -0.481 | >99 |
| OCCC1=C(O)CCC1 | O=C1CCCC1CCO | -0.407 | -0.409 | >99 |
| O=[N+]([O-])OC=CO | O=CCO[N+](=O)[O-] | -0.265 | -0.263 | >99 |
| OC#CC=CCF | O=C=CC=CCF | -1.372 | -1.329 | >99 |